## Tautomeric equilibria (computed, isolated molecules, 298.15 K, from a machine-learned potential, ±2 kJ/mol)

tautomer A: tautomer B; ΔH (A to B) (kJ/mol); ΔG (A to B) (kJ/mol)
- NC(=O)CNCCO: N=C(O)CNCCO; 55; 52
- NC(=O)CNCCO: NC(O)=CNCCO; 92; 89
- CCNC(=O)C(N)c1ccccc1: CCNC(O)C(=N)c1ccccc1; 84; 85
- CCNC(=O)C(N)c1ccccc1: CCN=C(O)C(N)c1ccccc1; 58; 59
- CCNC(=O)C(N)c1ccccc1: CCNC(O)=C(N)c1ccccc1; 96; 96
- CC#CNC(N)=O: CC#CN=C(N)O; 39; 42
- CC#CNC(N)=O: CC#CNC(=N)O; 64; 64
- CC(=O)Oc1ccc(S(C)(=O)=O)nn1: C=C(O)Oc1ccc(S(C)(=O)=O)nn1; 86; 90